Bond strengths (computed, gas phase, 298.15 K, some bonds left out, ±2 kJ/mol):

CN(C)N1CCN(C(=O)O)CC1:

bond,radicals formed,bond dissociation enthalpy (kJ/mol)
O-H,CN(C)N1CCN(C([O])=O)CC1 + hydrogen atom ([H]),451.8
C-O,CN(C)N1CCN([C]=O)CC1 + hydroxyl radical ([OH]),451.0
C-H,CN(C)N1C[CH]N(C(=O)O)CC1 + hydrogen atom ([H]),413.0
C-N,CN(C)N1CC[N]CC1 + O=[C]O,409.7
C-H,CN(C)N1[CH]CN(C(=O)O)CC1 + hydrogen atom ([H]),400.7
C-H,[CH2]N(C)N1CCN(C(=O)O)CC1 + hydrogen atom ([H]),388.4
C-N,methyl radical ([CH3]) + C[N]N1CCN(C(=O)O)CC1,270.0
N-N,C[N]C + O=C(O)N1CC[N]CC1,243.1

C#CCC(O)C(=O)CC=C:

bond,radicals formed,bond dissociation enthalpy (kJ/mol)
C-H,[C]#CCC(O)C(=O)CC=C + hydrogen atom ([H]),558.1
C-C,[C]#C + [CH2]C(O)C(=O)CC=C,523.6
C-H,[CH]=CCC(=O)C(O)CC#C + hydrogen atom ([H]),465.9
C-H,C#CCC(O)C(=O)C[C]=C + hydrogen atom ([H]),453.5
O-H,C#CCC([O])C(=O)CC=C + hydrogen atom ([H]),449.8
C-C,C#CCC(O)C([CH2])=O + vinyl radical ([CH]=C),393.0
C-O,C#CC[CH]C(=O)CC=C + hydroxyl radical ([OH]),375.6
C-H,C#C[CH]C(O)C(=O)CC=C + hydrogen atom ([H]),373.0
C-H,C#CC[C](O)C(=O)CC=C + hydrogen atom ([H]),341.8
C-C,C#CC[CH]O + C=CC[C]=O,339.6
C-H,C#CCC(O)C(=O)[CH]C=C + hydrogen atom ([H]),335.1
C-C,C#CCC(O)[C]=O + allyl radical ([CH2]C=C),298.8
C-C,C#C[CH2] + C=CCC(=O)[CH]O,253.1

C#CC(C=CCCO)OC=C:

bond,radicals formed,bond dissociation enthalpy (kJ/mol)
C-H,[C]#CC(C=CCCO)OC=C + hydrogen atom ([H]),558.4
C-H,[CH]=COC(C#C)C=CCCO + hydrogen atom ([H]),472.7
C-H,C#CC([C]=CCCO)OC=C + hydrogen atom ([H]),466.1
C-H,C#CC(C=CCCO)O[C]=C + hydrogen atom ([H]),458.6
C-H,C#CC(C=[C]CCO)OC=C + hydrogen atom ([H]),457.4
C-C,[C]#C + C=CO[CH]C=CCCO,445.1
O-H,C#CC(C=CCC[O])OC=C + hydrogen atom ([H]),444.0
C-C,[CH]=CC(C#C)OC=C + [CH2]CO,431.1
C-O,C#CC([O])C=CCCO + vinyl radical ([CH]=C),426.1
C-O,C#CC(C=CC[CH2])OC=C + hydroxyl radical ([OH]),399.4
C-H,C#CC(C=CC[CH]O)OC=C + hydrogen atom ([H]),397.8
C-H,C#CC(C=C[CH]CO)OC=C + hydrogen atom ([H]),372.6
C-C,C#C[CH]OC=C + [CH]=CCCO,369.1
C-H,C#C[C](C=CCCO)OC=C + hydrogen atom ([H]),319.5
C-C,C#CC(C=C[CH2])OC=C + [CH2]O,307.2
C-O,C#C[CH]C=CCCO + C=C[O],172.3

CCOc1[nH]ccc1C:

bond,radicals formed,bond dissociation enthalpy (kJ/mol)
C-H,CCOc1[nH][c]cc1C + hydrogen atom ([H]),499.4
C-H,CCOc1[nH]c[c]c1C + hydrogen atom ([H]),497.0
C-C,CCOc1[c]cc[nH]1 + methyl radical ([CH3]),452.5
C-O,CC[O] + Cc1[c][nH]cc1,441.7
C-H,[CH2]COc1[nH]ccc1C + hydrogen atom ([H]),429.6
C-H,C[CH]Oc1[nH]ccc1C + hydrogen atom ([H]),401.8
C-H,[CH2]c1cc[nH]c1OCC + hydrogen atom ([H]),377.7
C-C,methyl radical ([CH3]) + [CH2]Oc1[nH]ccc1C,370.9
N-H,CCOC1=C(C)C=C[N]1 + hydrogen atom ([H]),324.0
C-O,ethyl radical ([CH2]C) + Cc1cc[nH]c1[O],185.6

N#Cc1ccc(CC(=NO)c2ccncc2)cc1:

bond,radicals formed,bond dissociation enthalpy (kJ/mol)
C-C,[C]#N + ON=C(Cc1cc[c]cc1)c1ccncc1,560.5
C-H,N#Cc1[c]cc(CC(=NO)c2ccncc2)cc1 + hydrogen atom ([H]),478.8
C-H,N#Cc1c[c]c(CC(=NO)c2ccncc2)cc1 + hydrogen atom ([H]),473.8
C-H,N#Cc1ccc(CC(=NO)c2[c]cncc2)cc1 + hydrogen atom ([H]),469.7
C-C,N#Cc1ccc(C[C]=NO)cc1 + [c]1ccncc1,462.8
C-H,N#Cc1ccc(CC(=NO)c2c[c]ncc2)cc1 + hydrogen atom ([H]),449.9
C-C,N#Cc1cc[c]cc1 + [CH2]C(=NO)c1ccncc1,380.9
O-H,N#Cc1ccc(CC(=N[O])c2ccncc2)cc1 + hydrogen atom ([H]),352.2
C-H,N#Cc1ccc([CH]C(=NO)c2ccncc2)cc1 + hydrogen atom ([H]),350.0
C-C,[CH2]c1ccc(C#N)cc1 + ON=[C]c1ccncc1,345.7
N-O,[N]=C(Cc1ccc(C#N)cc1)c1ccncc1 + hydroxyl radical ([OH]),266.5

COC(=O)C1CCCC(C(=O)O)O1:

bond,radicals formed,bond dissociation enthalpy (kJ/mol)
O-H,COC(=O)C1CCCC(C([O])=O)O1 + hydrogen atom ([H]),466.1
C-O,COC(=O)C1CCCC([C]=O)O1 + hydroxyl radical ([OH]),460.2
C-H,COC(=O)C1[CH]CCC(C(=O)O)O1 + hydrogen atom ([H]),423.0
C-H,COC(=O)C1CC[CH]C(C(=O)O)O1 + hydrogen atom ([H]),421.9
C-O,methoxy radical (C[O]) + O=[C]C1CCCC(C(=O)O)O1,421.7
C-H,[CH2]OC(=O)C1CCCC(C(=O)O)O1 + hydrogen atom ([H]),419.4
C-H,COC(=O)C1C[CH]CC(C(=O)O)O1 + hydrogen atom ([H]),416.3
C-C,COC(=O)C1CCC[CH]O1 + O=[C]O,374.3
C-O,methyl radical ([CH3]) + [O]C(=O)C1CCCC(C(=O)O)O1,373.8
C-C,CO[C]=O + O=C(O)C1CCC[CH]O1,372.5
C-H,COC(=O)[C]1CCCC(C(=O)O)O1 + hydrogen atom ([H]),366.4

NC1CSC(C(=O)O)C1:

bond,radicals formed,bond dissociation enthalpy (kJ/mol)
C-O,NC1CSC([C]=O)C1 + hydroxyl radical ([OH]),459.3
O-H,NC1CSC(C([O])=O)C1 + hydrogen atom ([H]),437.3
N-H,[NH]C1CSC(C(=O)O)C1 + hydrogen atom ([H]),421.1
C-H,NC1[CH]C(C(=O)O)SC1 + hydrogen atom ([H]),414.8
C-H,NC1[CH]SC(C(=O)O)C1 + hydrogen atom ([H]),392.4
C-H,N[C]1CSC(C(=O)O)C1 + hydrogen atom ([H]),387.0
C-N,amino radical ([NH2]) + O=C(O)C1C[CH]CS1,357.5
C-C,NC1C[CH]SC1 + O=[C]O,345.4
C-H,NC1CS[C](C(=O)O)C1 + hydrogen atom ([H]),344.5